## Geometry, calculated (gas phase, Å, at the energy minimum)

8
C2H5N
N 1.653 0.235 0.048
H 1.525 0.302 1.058
C -0.804 -0.101 0.137
C 0.534 0.031 -0.520
H 0.546 -0.059 -1.606
H -1.247 -1.069 -0.099
H -0.721 -0.003 1.218
H -1.485 0.664 -0.237
SMILES: CC=N

11
C2H5NO2S
O 0.641 1.673 -0.050
N -1.217 0.647 1.886
S 0.705 0.245 0.059
H -0.597 -1.280 1.504
H 0.014 -1.537 -1.315
C 0.087 -0.460 -1.434
C -0.526 -0.218 1.284
O 1.927 -0.420 0.401
H 0.820 -0.217 -2.201
H -0.875 -0.013 -1.668
H -0.979 1.580 1.535
SMILES: CS(=O)(=O)C=N

16
C8H6N2
H -1.869 -1.271 -0.779
C -0.869 1.616 2.643
N 1.564 -1.447 -2.665
C 0.453 -1.332 -2.055
H 1.487 1.622 1.407
H 2.297 -0.906 -2.206
H -2.472 -0.006 1.264
C 0.148 -0.547 -0.838
N -1.141 2.210 3.599
C -0.528 0.881 1.459
C -1.479 0.068 0.846
C -1.135 -0.638 -0.298
H 2.088 0.369 -0.621
C 0.760 0.985 0.925
C 1.090 0.275 -0.215
H -0.394 -1.879 -2.466
SMILES: N#Cc1ccc(C=N)cc1

11
C3H5NO2
C 1.173 -0.919 -0.031
O 0.481 -1.584 -0.950
H 0.517 0.174 1.659
H -2.385 0.599 -0.924
H 1.258 1.145 0.434
H -0.383 -1.134 -1.091
C 0.544 0.332 0.579
N -1.493 0.158 -0.734
O 2.265 -1.268 0.328
C -0.808 0.791 0.131
H -1.169 1.707 0.599
SMILES: N=CCC(=O)O

8
C2H4ClN
H -1.321 -0.337 -1.249
H 1.388 -0.624 0.646
Cl 1.105 -0.108 -1.623
H -0.840 0.106 1.543
C -0.654 -0.016 0.476
H 1.162 1.106 0.381
N -1.640 -0.243 -0.283
C 0.800 0.117 0.108
SMILES: N=CCCl

10
C2H6N2
H 1.656 0.785 0.334
H -1.444 -0.643 -1.149
H 0.932 -1.275 -0.639
C -0.768 -0.020 -0.556
H -1.722 1.554 -0.966
H -0.075 -1.528 0.756
C 0.358 -0.746 0.127
H 0.717 0.571 1.612
N -0.911 1.238 -0.440
N 1.258 0.064 0.922
SMILES: N=CCN